**Conformers (calculated, gas phase, atoms numbered as in the SMILES, hydrogens last, machine-learned potential, ±0.4 kJ/mol)**

C[C@]1([N+](=O)[O-])CC[C@@H]1C(F)(F)F:

| conformer | shape | relative energy (kJ/mol) |
| --- | --- | --- |
| 1 | C1-C2-N3-O4 107°; C7-C8-C9-F10 -44° | 0.00 |
| 2 | C1-C2-N3-O4 -5°; C7-C8-C9-F10 -166° | 0.77 |
| 3 | C1-C2-N3-O4 -85°; C7-C8-C9-F10 -169° | 4.23 |

C[C@]1([N+](=O)[O-])CCC[C@@](Cl)([C@@](O)(CSc2ccccc2)[N+](=O)[O-])C1:

| conformer | shape | relative energy (kJ/mol) |
| --- | --- | --- |
| 1 | C1-C2-N3-O4 -83°; C8-C9-C11-O12 -178°; C9-C11-O12-H34 167°; C9-C11-C13-S14 -167°; C11-C13-S14-C15 -85°; C1 on C2 axial; N3 on C2 equatorial; Cl10 on C9 axial; C11 on C9 equatorial | 0.00 |
| 2 | C1-C2-N3-O4 72°; C8-C9-C11-O12 67°; C9-C11-O12-H34 156°; C9-C11-C13-S14 -161°; C11-C13-S14-C15 -78°; C1 on C2 equatorial; N3 on C2 axial; Cl10 on C9 equatorial; C11 on C9 axial | 2.42 |
| 3 | C1-C2-N3-O4 -88°; C8-C9-C11-O12 -60°; C9-C11-O12-H34 -72°; C9-C11-C13-S14 169°; C11-C13-S14-C15 82° | 5.83 |
| 4 | C1-C2-N3-O4 -85°; C8-C9-C11-O12 -57°; C9-C11-O12-H34 -80°; C9-C11-C13-S14 179°; C11-C13-S14-C15 -139° | 7.33 |
| 5 | C1-C2-N3-O4 -93°; C8-C9-C11-O12 -52°; C9-C11-O12-H34 -64°; C9-C11-C13-S14 -65°; C11-C13-S14-C15 -69° | 18.38 |

C[C@]1([Si](C)(C)C)[C@H](CN)[C@@H]([Si](C)(C)C)[C@]2(Br)CCS[C@H]21:

| conformer | shape | relative energy (kJ/mol) |
| --- | --- | --- |
| 1 | C1-C2-Si3-C4 50°; C2-C7-C8-N9 -77°; C7-C8-N9-H36 -150°; C7-C10-Si11-C12 34° | 0.00 |
| 2 | C1-C2-Si3-C4 -68°; C2-C7-C8-N9 -78°; C7-C8-N9-H36 63°; C7-C10-Si11-C12 157° | 2.92 |
| 3 | C1-C2-Si3-C4 49°; C2-C7-C8-N9 144°; C7-C8-N9-H36 -171°; C7-C10-Si11-C12 160° | 4.78 |
| 4 | C1-C2-Si3-C4 -69°; C2-C7-C8-N9 150°; C7-C8-N9-H36 55°; C7-C10-Si11-C12 161° | 6.21 |
| 5 | C1-C2-Si3-C4 102°; C2-C7-C8-N9 -77°; C7-C8-N9-H36 -84°; C7-C10-Si11-C12 33° | 9.02 |

C[C@]1([Si](C)(C)C)[C@H](CN)[C@@H]([Si](C)(C)C)[C@@]2(Br)CCS[C@H]21:

| conformer | shape | relative energy (kJ/mol) |
| --- | --- | --- |
| 1 | C1-C2-Si3-C4 -35°; C2-C7-C8-N9 151°; C7-C8-N9-H36 -66°; C7-C10-Si11-C12 48° | 0.00 |
| 2 | C1-C2-Si3-C4 -59°; C2-C7-C8-N9 146°; C7-C8-N9-H36 177°; C7-C10-Si11-C12 44° | 2.18 |
| 3 | C1-C2-Si3-C4 51°; C2-C7-C8-N9 -80°; C7-C8-N9-H36 -59°; C7-C10-Si11-C12 160° | 2.49 |
| 4 | C1-C2-Si3-C4 -160°; C2-C7-C8-N9 138°; C7-C8-N9-H36 -174°; C7-C10-Si11-C12 -75° | 4.60 |
| 5 | C1-C2-Si3-C4 -168°; C2-C7-C8-N9 135°; C7-C8-N9-H36 68°; C7-C10-Si11-C12 -76° | 5.44 |